# Isomers of C10H16O2, computed (isolated molecules, 298.15 K, ±0.5 kcal/mol)

isomer	relative enthalpy (kcal/mol)
CC(=O)[C@@H]1CCCC[C@H]1C(C)=O	0.0
CC(C)/C=C/C(=O)OCC1CC1	33.0
CC#CCC(=O)OCC(C)(C)C	35.5
C=C(C)[C@@H](O)C(=O)CC1CCC1	40.4